**Conformers of CC(=O)Nc1ccc2cccc([N+](=O)[O-])c2c1, computed (isolated molecules, atoms numbered as in the SMILES, hydrogens last, ±0.1 kcal/mol)**

conformer: shape | ΔE (kcal/mol)
1: C1-C2-N4-C5 -176°; C2-N4-C5-C6 -5°; C11-C12-N13-O14 31° | 0.00
2: C1-C2-N4-C5 176°; C2-N4-C5-C6 -174°; C11-C12-N13-O14 -140° | 1.44
3: C1-C2-N4-C5 -2°; C2-N4-C5-C6 -143°; C11-C12-N13-O14 -33° | 2.60
4: C1-C2-N4-C5 3°; C2-N4-C5-C6 -48°; C11-C12-N13-O14 -146° | 3.49